## Geometry and vibrations (computed, isolated molecules, Å, at the energy minimum)

### O=C(c1ccncn1)[C@]12CCCC[C@@H]1CCO2, C13H16N2O2

Vibrational wavenumbers, cm⁻¹: 26, 45, 79, 104, 130, 147, 184, 194, 246, 264, 326, 342, 364, 385, 417, 444, 464, 475, 542, 594, 607, 670, 696, 728, 740, 806, 817, 832, 854, 869, 876, 902, 941, 949, 960, 983, 1006, 1008, 1021, 1022, 1050, 1079, 1091, 1096, 1107, 1137, 1169, 1179, 1182, 1190, 1209, 1228, 1242, 1270, 1277, 1288, 1308, 1322, 1338, 1353, 1361, 1372, 1378, 1380, 1387, 1417, 1421, 1492, 1495, 1499, 1505, 1508, 1512, 1534, 1598, 1621, 1745, 2998, 3019, 3029, 3034, 3045, 3049, 3073, 3080, 3085, 3102, 3121, 3127, 3135, 3182, 3194, 3224
Zero-point energy: 7.557 eV
Entropy at 298.15 K (vibrations below 60 cm^-1 counted as 60): 493.3 J/(mol K)
Rotational constants (GHz): 0.943, 0.348, 0.321

33
O=C(c1ccncn1)[C@]12CCCC[C@@H]1CCO2 C13H16N2O2
N -0.175 0.848 -4.623
O 1.447 0.947 0.014
H 0.567 2.829 0.022
H 1.228 -1.714 -0.824
H -0.874 -2.435 0.320
H 0.732 -2.302 2.906
H 0.424 2.190 2.817
C 0.313 0.219 1.879
C -0.720 0.163 -0.473
C 1.062 -1.481 0.224
H 2.025 -1.522 0.739
C -0.673 -0.711 2.563
C 0.525 -0.070 0.394
H -0.904 1.995 1.669
C 0.072 -2.460 0.869
N 0.504 -0.188 -2.582
C -1.404 1.238 -2.618
H -1.673 -0.573 2.155
H -0.926 -2.854 2.742
C 0.132 1.730 1.875
H 1.300 0.015 2.311
H 1.980 2.616 1.065
H -0.715 -0.490 3.631
C 1.062 2.149 0.717
O -1.850 0.245 -0.041
H 0.459 -3.475 0.770
H 1.415 -0.438 -4.407
C -0.195 -2.150 2.344
C -1.180 1.437 -3.971
H -2.230 1.694 -2.093
C -0.509 0.410 -1.952
C 0.605 0.057 -3.887
H -1.823 2.081 -4.556

### Sc1ccncn1, C4H4N2S

Vibrational wavenumbers, cm⁻¹: 167, 280, 284, 370, 427, 511, 676, 752, 773, 839, 912, 981, 1000, 1019, 1094, 1171, 1198, 1218, 1324, 1414, 1488, 1587, 1613, 2716, 3183, 3194, 3215
Zero-point energy: 2.071 eV
Entropy at 298.15 K (vibrations below 60 cm^-1 counted as 60): 324.0 J/(mol K)
Rotational constants (GHz): 6.151, 1.656, 1.305

11
Sc1ccncn1 C4H4N2S
S -1.982 1.591 -0.737
N -0.634 0.202 1.086
H -2.532 1.683 0.478
H 2.013 -1.138 -1.286
H 0.416 -0.872 2.486
C 1.247 -0.743 -0.632
C 0.374 -0.600 1.440
C 0.253 0.080 -1.124
C -0.687 0.539 -0.201
N 1.326 -1.096 0.657
H 0.207 0.354 -2.167

### C/N=C(\Cc1ccccc1)c1ccccc1, C15H15N

Vibrational wavenumbers, cm⁻¹: 22, 34, 47, 95, 115, 142, 166, 198, 267, 279, 359, 398, 409, 411, 419, 469, 492, 532, 617, 627, 631, 686, 704, 708, 734, 767, 795, 835, 861, 862, 912, 941, 946, 990, 994, 1006, 1010, 1015, 1018, 1023, 1051, 1051, 1091, 1101, 1104, 1111, 1159, 1173, 1173, 1198, 1203, 1206, 1216, 1293, 1327, 1328, 1346, 1356, 1374, 1434, 1479, 1482, 1488, 1504, 1525, 1532, 1533, 1626, 1632, 1650, 1652, 1687, 3011, 3057, 3077, 3097, 3128, 3168, 3176, 3180, 3187, 3188, 3196, 3197, 3207, 3208, 3215
Zero-point energy: 7.062 eV
Entropy at 298.15 K (vibrations below 60 cm^-1 counted as 60): 491.1 J/(mol K)
Rotational constants (GHz): 0.829, 0.363, 0.290

31
C/N=C(\Cc1ccccc1)c1ccccc1 C15H15N
H -2.668 3.261 -2.690
C -0.082 -3.838 1.266
H -3.097 2.354 -0.428
C -0.303 -4.147 -0.074
C -2.119 2.250 -0.877
H 2.145 1.613 2.744
H -0.323 -3.393 -2.083
H 0.603 2.241 2.140
H -0.201 -4.600 2.023
C -1.106 1.600 -0.178
C -1.879 2.758 -2.148
H -1.307 1.196 0.806
H -0.424 2.996 -3.710
C 0.449 -1.556 0.668
C 1.291 0.777 0.007
H 1.366 1.841 -2.472
H 0.721 1.594 3.781
C -0.620 2.610 -2.719
H 0.327 -1.118 -1.438
C -0.148 -3.163 -1.041
C 0.160 1.451 -0.741
H 1.917 0.238 -0.705
C 0.389 1.960 -2.020
N 0.720 0.121 2.321
C 0.230 -1.875 -0.673
H 1.923 1.542 0.458
C 1.062 1.465 2.757
H 0.455 -2.298 2.670
C 0.826 -0.178 1.083
C 0.287 -2.554 1.635
H -0.595 -5.148 -0.360

### Cc1ccc(C(F)F)c(OC#N)c1, C9H7F2NO

Vibrational wavenumbers, cm⁻¹: 22, 36, 56, 91, 114, 170, 212, 229, 273, 329, 394, 450, 463, 486, 517, 534, 588, 620, 670, 719, 749, 829, 863, 888, 938, 986, 1029, 1065, 1078, 1101, 1119, 1167, 1178, 1242, 1280, 1312, 1329, 1386, 1421, 1422, 1450, 1497, 1503, 1556, 1632, 1679, 2313, 3046, 3114, 3115, 3138, 3189, 3192, 3221
Zero-point energy: 3.906 eV
Entropy at 298.15 K (vibrations below 60 cm^-1 counted as 60): 460.2 J/(mol K)
Rotational constants (GHz): 0.918, 0.703, 0.417

20
Cc1ccc(C(F)F)c(OC#N)c1 C9H7F2NO
N -0.048 0.624 4.043
F -3.299 -1.056 -1.331
H -1.233 -0.617 -2.432
C -2.809 -0.472 -0.210
H 3.247 0.585 -1.576
O -1.294 0.110 1.995
H 3.460 -0.556 -0.251
C -0.621 0.383 3.065
C -0.568 0.026 0.791
C -1.327 -0.282 -0.330
H 1.340 0.482 1.643
C -0.665 -0.375 -1.547
C 0.707 -0.162 -1.624
H -3.100 -1.079 0.645
F -3.426 0.734 -0.088
C 0.793 0.241 0.741
C 1.450 0.145 -0.488
H 3.253 1.156 0.096
H 1.204 -0.235 -2.581
C 2.936 0.348 -0.561